Bond strengths (computed, isolated molecules, 298.15 K, some bonds left out, machine-learned potential, ±2 kJ/mol):

**CCCNC(=O)C(N)F**

| bond | radicals formed | bond dissociation enthalpy (kJ/mol) |
| --- | --- | --- |
| N-H | CCC[N]C(=O)C(N)F + [H] (hydrogen atom) | 454.7 |
| C-F | CCCNC(=O)[CH]N + [F] (fluorine atom) | 439.9 |
| C-H | [CH2]CCNC(=O)C(N)F + [H] (hydrogen atom) | 425.9 |
| N-H | CCCNC(=O)C([NH])F + [H] (hydrogen atom) | 424.8 |
| C-H | C[CH]CNC(=O)C(N)F + [H] (hydrogen atom) | 418.9 |
| C-N | CCC[NH] + NC(F)[C]=O | 414.5 |
| C-N | [CH2]CC + [NH]C(=O)C(N)F | 410.3 |
| C-H | CC[CH]NC(=O)C(N)F + [H] (hydrogen atom) | 389.5 |
| C-C | [CH3] (methyl radical) + [CH2]CNC(=O)C(N)F | 377.7 |
| C-H | CCCNC(=O)[C](N)F + [H] (hydrogen atom) | 370.1 |
| C-N | CCCNC(=O)[CH]F + [NH2] (amino radical) | 369.8 |
| C-C | CCCN[C]=O + N[CH]F | 359.1 |
| C-C | [CH2]C (ethyl radical) + [CH2]NC(=O)C(N)F | 346.7 |

**CCCNC(=O)C(N)O**

| bond | radicals formed | bond dissociation enthalpy (kJ/mol) |
| --- | --- | --- |
| N-H | CCC[N]C(=O)C(N)O + [H] (hydrogen atom) | 463.3 |
| C-N | CCC[NH] + NC(O)[C]=O | 433.4 |
| N-H | CCCNC(=O)C([NH])O + [H] (hydrogen atom) | 426.9 |
| C-H | [CH2]CCNC(=O)C(N)O + [H] (hydrogen atom) | 424.4 |
| C-N | [CH2]CC + [NH]C(=O)C(N)O | 420.5 |
| C-H | C[CH]CNC(=O)C(N)O + [H] (hydrogen atom) | 415.4 |
| C-H | CC[CH]NC(=O)C(N)O + [H] (hydrogen atom) | 391.0 |
| C-O | CCCNC(=O)[CH]N + [OH] (hydroxyl radical) | 380.1 |
| C-C | [CH3] (methyl radical) + [CH2]CNC(=O)C(N)O | 378.7 |
| C-C | CCCN[C]=O + N[CH]O | 367.0 |
| C-H | CCCNC(=O)[C](N)O + [H] (hydrogen atom) | 358.4 |
| C-C | [CH2]C (ethyl radical) + [CH2]NC(=O)C(N)O | 346.5 |
| C-N | CCCNC(=O)[CH]O + [NH2] (amino radical) | 335.9 |

**CCCNC(=O)C(N)S**

| bond | radicals formed | bond dissociation enthalpy (kJ/mol) |
| --- | --- | --- |
| N-H | CCC[N]C(=O)C(N)S + [H] (hydrogen atom) | 462.1 |
| N-H | CCCNC(=O)C([NH])S + [H] (hydrogen atom) | 424.7 |
| C-H | [CH2]CCNC(=O)C(N)S + [H] (hydrogen atom) | 424.5 |
| C-N | CCC[NH] + NC(S)[C]=O | 417.7 |
| C-N | [CH2]CC + [NH]C(=O)C(N)S | 415.5 |
| C-H | C[CH]CNC(=O)C(N)S + [H] (hydrogen atom) | 415.5 |
| C-H | CC[CH]NC(=O)C(N)S + [H] (hydrogen atom) | 398.4 |
| C-C | [CH3] (methyl radical) + [CH2]CNC(=O)C(N)S | 378.5 |
| S-H | CCCNC(=O)C(N)[S] + [H] (hydrogen atom) | 370.5 |
| C-C | [CH2]C (ethyl radical) + [CH2]NC(=O)C(N)S | 345.6 |
| C-H | CCCNC(=O)[C](N)S + [H] (hydrogen atom) | 334.9 |
| C-C | CCCN[C]=O + N[CH]S | 331.5 |
| C-N | CCCNC(=O)[CH]S + [NH2] (amino radical) | 330.6 |
| C-S | CCCNC(=O)[CH]N + [SH] (sulfanyl radical) | 265.4 |

**CCCNC(=O)C(N)S(C)(=O)=O**

| bond | radicals formed | bond dissociation enthalpy (kJ/mol) |
| --- | --- | --- |
| N-H | CCC[N]C(=O)C(N)S(C)(=O)=O + [H] (hydrogen atom) | 464.2 |
| C-H | [CH2]S(=O)(=O)C(N)C(=O)NCCC + [H] (hydrogen atom) | 437.4 |
| C-N | CCC[NH] + CS(=O)(=O)C(N)[C]=O | 433.0 |
| N-H | CCCNC(=O)C([NH])S(C)(=O)=O + [H] (hydrogen atom) | 427.2 |
| C-H | [CH2]CCNC(=O)C(N)S(C)(=O)=O + [H] (hydrogen atom) | 426.5 |
| C-N | [CH2]CC + CS(=O)(=O)C(N)C([NH])=O | 419.6 |
| C-H | C[CH]CNC(=O)C(N)S(C)(=O)=O + [H] (hydrogen atom) | 415.5 |
| C-H | CC[CH]NC(=O)C(N)S(C)(=O)=O + [H] (hydrogen atom) | 392.1 |
| C-C | [CH3] (methyl radical) + [CH2]CNC(=O)C(N)S(C)(=O)=O | 381.1 |
| C-H | CCCNC(=O)[C](N)S(C)(=O)=O + [H] (hydrogen atom) | 370.7 |
| C-N | CCCNC(=O)[CH]S(C)(=O)=O + [NH2] (amino radical) | 370.4 |
| C-C | [CH2]C (ethyl radical) + [CH2]NC(=O)C(N)S(C)(=O)=O | 349.2 |
| C-C | CCCN[C]=O + CS(=O)(=O)[CH]N | 335.1 |
| C-S | CCCNC(=O)C(N)[S](=O)=O + [CH3] (methyl radical) | 299.0 |
| C-S | CCCNC(=O)[CH]N + C[S](=O)=O | 257.7 |

**CCCNC(=O)C(N)c1ccccc1**

| bond | radicals formed | bond dissociation enthalpy (kJ/mol) |
| --- | --- | --- |
| C-H | CCCNC(=O)C(N)c1cc[c]cc1 + [H] (hydrogen atom) | 472.2 |
| C-H | CCCNC(=O)C(N)c1c[c]ccc1 + [H] (hydrogen atom) | 470.5 |
| C-H | CCCNC(=O)C(N)c1[c]cccc1 + [H] (hydrogen atom) | 468.3 |
| N-H | CCC[N]C(=O)C(N)c1ccccc1 + [H] (hydrogen atom) | 459.2 |
| C-H | [CH2]CCNC(=O)C(N)c1ccccc1 + [H] (hydrogen atom) | 423.4 |
| N-H | CCCNC(=O)C([NH])c1ccccc1 + [H] (hydrogen atom) | 420.0 |
| C-N | CCC[NH] + NC([C]=O)c1ccccc1 | 415.2 |
| C-H | C[CH]CNC(=O)C(N)c1ccccc1 + [H] (hydrogen atom) | 414.5 |
| C-N | [CH2]CC + [NH]C(=O)C(N)c1ccccc1 | 409.0 |
| C-H | CC[CH]NC(=O)C(N)c1ccccc1 + [H] (hydrogen atom) | 393.9 |
| C-C | CCCNC(=O)[CH]N + [c]1ccccc1 (phenyl radical) | 378.3 |
| C-C | [CH3] (methyl radical) + [CH2]CNC(=O)C(N)c1ccccc1 | 377.2 |
| C-C | [CH2]C (ethyl radical) + [CH2]NC(=O)C(N)c1ccccc1 | 344.6 |
| C-H | CCCNC(=O)[C](N)c1ccccc1 + [H] (hydrogen atom) | 320.2 |
| C-N | CCCNC(=O)[CH]c1ccccc1 + [NH2] (amino radical) | 317.6 |
| C-C | CCCN[C]=O + N[CH]c1ccccc1 | 294.1 |

**CCCNC(=O)CN**

| bond | radicals formed | bond dissociation enthalpy (kJ/mol) |
| --- | --- | --- |
| N-H | CCC[N]C(=O)CN + [H] (hydrogen atom) | 453.1 |
| C-H | [CH2]CCNC(=O)CN + [H] (hydrogen atom) | 424.3 |
| N-H | CCCNC(=O)C[NH] + [H] (hydrogen atom) | 416.6 |
| C-H | C[CH]CNC(=O)CN + [H] (hydrogen atom) | 415.9 |
| C-N | [CH2]CC + [NH]C(=O)CN | 408.4 |
| C-N | CCC[NH] + NC[C]=O | 408.2 |
| C-H | CC[CH]NC(=O)CN + [H] (hydrogen atom) | 389.5 |
| C-C | [CH3] (methyl radical) + [CH2]CNC(=O)CN | 377.8 |
| C-H | CCCNC(=O)[CH]N + [H] (hydrogen atom) | 366.8 |
| C-N | [CH2]C(=O)NCCC + [NH2] (amino radical) | 352.3 |
| C-C | CCCN[C]=O + [CH2]N | 344.3 |
| C-C | [CH2]C (ethyl radical) + [CH2]NC(=O)CN | 344.0 |